## Reaction thermochemistry, calculated (gas phase, 298.15 K, machine-learned potential, ±3 kJ/mol)

reaction	type	ΔH (kJ/mol)
CC(CNN)C(F)(F)F -> NNC1CC1C(F)(F)F + [H][H]	reverse of the opening of the three-membered ring with hydrogen	144
CC1CC1NN + FC(F)F -> NNC1CC1C(F)(F)F + C	reverse of the exchange of groups with methane	-39
CC(CC(F)(F)F)NN -> NNC1CC1C(F)(F)F + [H][H]	reverse of the opening of the three-membered ring with hydrogen	153
NNC1CC1(Cl)C(F)(F)F + Cl -> NNC1CC1C(F)(F)F + ClCl	reverse of the chlorination of a saturated carbon	100
NNC1C(Cl)C1C(F)(F)F + Cl -> NNC1CC1C(F)(F)F + ClCl	reverse of the chlorination of a saturated carbon	104
C=C(Cl)COC=CO + Br -> C=C(Br)COC=CO + Cl	reverse of the exchange of bromine for chlorine	-5
C=C(C)Br + COC=CO -> C=C(Br)COC=CO + C	reverse of the exchange of groups with methane	-15
C=C(Br)COC(Br)C(O)Br -> C=C(Br)COC=CO + BrBr	reverse of the addition of bromine to the C=C bond	124
CC(Br)(Br)COC=CO -> C=C(Br)COC=CO + Br	reverse of the addition of hydrogen bromide to the C=C bond	67
C=C(Br)COC1CC=CCC1O -> C=C(Br)COC=CO + C=CC=C	reverse of the Diels-Alder reaction with 1,3-butadiene	170
OC=COCC1(Br)CC=CCC1 -> C=C(Br)COC=CO + C=CC=C	reverse of the Diels-Alder reaction with 1,3-butadiene	182
CC(Cl)(Br)COC=CO -> C=C(Br)COC=CO + Cl	reverse of the addition of hydrogen chloride to the C=C bond	65
C=CBr + CCOC=CO -> C=C(Br)COC=CO + C	reverse of the exchange of groups with methane	-22
Cc1csc([N+](=O)[O-])c1C#N + O -> Cc1cscc1C#N + O[N+](=O)[O-]	reverse of the nitration of the aromatic ring with nitric acid	90
Cc1csc(Cl)c1C#N + Cl -> Cc1cscc1C#N + ClCl	reverse of the chlorination of the aromatic ring	101
Cc1c(C#N)csc1Cl + Cl -> Cc1cscc1C#N + ClCl	reverse of the chlorination of the aromatic ring	104
Cc1c(C#N)csc1[N+](=O)[O-] + O -> Cc1cscc1C#N + O[N+](=O)[O-]	reverse of the nitration of the aromatic ring with nitric acid	102
C#N + Cc1cscc1C -> Cc1cscc1C#N + C	reverse of the exchange of groups with methane	-39
Cc1cscc1C(N)=O -> Cc1cscc1C#N + O	reverse of the addition of water to the C≡N bond	70
N#Cc1cscc1CCl + Cl -> Cc1cscc1C#N + ClCl	reverse of the chlorination of a saturated carbon	106
C[Si](C)(C)C1(CCl)CC1 + Cl -> CC1([Si](C)(C)C)CC1 + ClCl	reverse of the chlorination of a saturated carbon	121
CCC(C)[Si](C)(C)C -> CC1([Si](C)(C)C)CC1 + [H][H]	reverse of the opening of the three-membered ring with hydrogen	136
CC(C)(C)[Si](C)(C)C -> CC1([Si](C)(C)C)CC1 + [H][H]	reverse of the opening of the three-membered ring with hydrogen	144
CC1([Si](C)(C)C)CC1Cl + Cl -> CC1([Si](C)(C)C)CC1 + ClCl	reverse of the chlorination of a saturated carbon	119
COc1nnc(NCCl)o1 + Cl -> CNc1nnc(OC)o1 + ClCl	reverse of the chlorination of a saturated carbon	124
CNc1nnc(OCCl)o1 + Cl -> CNc1nnc(OC)o1 + ClCl	reverse of the chlorination of a saturated carbon	115
CCC(C)Cl + Cl -> CCCC + ClCl	reverse of the chlorination of a saturated carbon	135
CCCCCl + Cl -> CCCC + ClCl	reverse of the chlorination of a saturated carbon	121
CC + CCC -> CCCC + C	reverse of the exchange of groups with methane	-11
NNc1nn[nH]c1[N+](=O)[O-] + O -> NNc1c[nH]nn1 + O[N+](=O)[O-]	reverse of the nitration of the aromatic ring with nitric acid	117
NNc1nn[nH]c1Cl + Cl -> NNc1c[nH]nn1 + ClCl	reverse of the chlorination of the aromatic ring	102
CCc1nnc(S)cc1Cl + Cl -> CCc1ccc(S)nn1 + ClCl	reverse of the chlorination of the aromatic ring	120
CCc1cc(Cl)c(S)nn1 + Cl -> CCc1ccc(S)nn1 + ClCl	reverse of the chlorination of the aromatic ring	119
CCc1nnc(S)cc1[N+](=O)[O-] + O -> CCc1ccc(S)nn1 + O[N+](=O)[O-]	reverse of the nitration of the aromatic ring with nitric acid	100
CC + Cc1ccc(S)nn1 -> CCc1ccc(S)nn1 + C	reverse of the exchange of groups with methane	-11
CC(Cl)c1ccc(S)nn1 + Cl -> CCc1ccc(S)nn1 + ClCl	reverse of the chlorination of a saturated carbon	125
CCc1cc([N+](=O)[O-])c(S)nn1 + O -> CCc1ccc(S)nn1 + O[N+](=O)[O-]	reverse of the nitration of the aromatic ring with nitric acid	104
Sc1ccc(CCCl)nn1 + Cl -> CCc1ccc(S)nn1 + ClCl	reverse of the chlorination of a saturated carbon	121